Calculated positions (Å) and forces (meV/Å, ±9), a distorted molecule. Atoms in the order of the SMILES, hydrogens last

**C=C[C@H](OC)OC(=O)CC(C)(C)C**

Energy above the relaxed shape: 2066 meV

31
positions, forces
C 2.652 -0.992 -1.879 -78 3754 2760
C 2.528 0.173 -1.141 1186 -3623 -2052
C 1.510 1.118 -1.514 2391 4130 5847
O 2.150 2.467 -1.376 -2217 -1994 -1362
C 1.202 3.462 -1.859 1554 896 3105
O 0.485 1.148 -0.483 -223 -473 227
C -0.525 0.243 -0.725 164 4812 6976
O -0.603 -0.351 -1.679 -629 -4499 -6725
C -1.504 0.188 0.439 714 531 793
C -1.283 -1.085 1.331 -1398 2692 390
C -2.301 -0.881 2.507 -366 646 -785
C 0.140 -1.021 1.922 -1078 -3347 -2815
C -1.655 -2.331 0.554 4699 1070 2615
H 3.379 -1.688 -1.660 1381 -1356 427
H 1.990 -1.169 -2.639 -1482 -504 -1841
H 3.220 0.373 -0.349 -27 334 347
H 0.997 0.915 -2.329 -1658 -441 -4530
H 1.843 4.379 -1.871 -1019 -526 -21
H 0.907 3.214 -2.821 -794 -358 -1849
H 0.330 3.554 -1.135 1063 -5 -1028
H -1.474 1.116 1.076 399 -881 -655
H -2.499 0.160 0.043 -599 -187 -474
H -2.177 -1.724 3.182 -415 -63 214
H -2.059 0.060 3.059 -188 -719 -337
H -3.385 -0.778 2.124 1666 -395 625
H 0.888 -1.171 1.107 -342 192 750
H 0.267 -0.143 2.409 595 2674 1411
H 0.172 -1.849 2.603 562 -394 515
H -0.956 -2.397 -0.220 812 -467 -1504
H -2.580 -2.312 0.222 -4404 -53 -1444
H -1.433 -3.092 1.253 -274 -1447 421